A distorted molecule, calculated positions (Å), relaxed positions (Å), forces (eV/Å, ±0.009) and work on the way back, half of force times distance (eV). Atoms in the order of the SMILES, hydrogens last

COc1ccc(/C=C/C(F)F)cc1:

atom x y z x0 y0 z0 Fx Fy Fz work
C1 -3.399 -2.790 0.377 -3.399 -2.790 0.377 0.002 0.028 0.014 0.000
O2 -2.801 -2.048 -0.669 -2.801 -2.048 -0.669 -0.013 0.002 -0.080 0.000
C3 -1.736 -1.276 -0.343 -1.736 -1.276 -0.343 0.360 0.266 0.096 0.000
C4 -1.207 -1.159 0.937 -1.207 -1.159 0.937 -0.051 -0.042 -0.042 0.000
C5 -0.104 -0.333 1.146 -0.104 -0.333 1.146 -0.096 0.042 -0.490 0.000
C6 0.486 0.381 0.107 0.486 0.381 0.107 0.150 0.662 -2.229 0.000
C7 1.645 1.227 0.390 1.645 1.227 0.390 0.030 -0.037 0.257 0.000
C8 2.351 1.942 -0.491 2.351 1.942 -0.491 0.011 0.015 0.018 0.000
C9 3.509 2.763 -0.065 3.509 2.763 -0.065 -0.010 -0.010 -0.027 0.000
F10 3.314 4.071 -0.396 3.314 4.071 -0.396 0.007 0.004 0.004 0.000
F11 4.638 2.373 -0.722 4.638 2.373 -0.722 -0.001 0.006 0.008 0.000
C12 -0.017 0.316 -1.276 -0.069 0.251 -1.176 -4.646 -5.769 8.499 0.733
C13 -1.158 -0.562 -1.400 -1.158 -0.562 -1.400 1.767 1.644 -0.962 0.000
H14 -3.795 -2.131 1.150 -3.795 -2.131 1.150 0.001 0.002 0.002 0.000
H15 -2.686 -3.486 0.823 -2.686 -3.486 0.823 0.010 -0.015 0.002 0.000
H16 -4.213 -3.346 -0.076 -4.213 -3.346 -0.076 0.007 0.006 -0.013 0.000
H17 -1.632 -1.696 1.770 -1.632 -1.696 1.770 -0.007 -0.004 0.011 0.000
H18 0.304 -0.248 2.144 0.304 -0.248 2.144 0.044 0.048 -0.040 0.000
H19 1.948 1.262 1.432 1.948 1.262 1.432 0.044 0.027 0.014 0.000
H20 2.125 1.966 -1.548 2.125 1.966 -1.548 0.018 0.008 -0.005 0.000
H21 3.706 2.711 1.005 3.706 2.711 1.005 -0.003 -0.004 0.004 0.000
H22 0.358 0.793 -2.008 0.358 0.793 -2.008 2.563 3.272 -5.055 0.000
H23 -1.588 -0.666 -2.387 -1.588 -0.666 -2.387 -0.188 -0.152 0.013 0.000

Sum of the work: 0.733 eV. Energy above the relaxed shape: 0.683 eV